## Enthalpies of isomers (computed, isolated molecules, 298.15 K)

### C7H11NO3 (±0.9 kJ/mol)

| isomer | relative enthalpy (kJ/mol) |
| --- | --- |
| NC(=O)C/C=C\C(=O)CCO | 0 |
| NC(=O)C/C=C/C(=O)CCO | 4 |

### C12H14N4O (±1.1 kJ/mol)

| isomer | relative enthalpy (kJ/mol) |
| --- | --- |
| O[C@H](c1ncc[nH]1)[C@H]1CNc2cccnc2C1 | 5 |
| O[C@H](c1ncc[nH]1)[C@@H]1CNc2cccnc2C1 | 0 |

### C7H3F3N2OS (±3 kJ/mol)

| isomer | relative enthalpy (kJ/mol) |
| --- | --- |
| FC(F)(F)Oc1ccc2nscc2n1 | 12 |
| FC(F)(F)Oc1nc2ccncc2s1 | 0 |

### C7H15FSi (±1.7 kJ/mol)

| isomer | relative enthalpy (kJ/mol) |
| --- | --- |
| C[Si](C)(C)[C@H]1C[C@@H]1CF | 11 |
| C[Si](C)(C)[C@H]1CC[C@@H]1F | 0 |